## Reaction enthalpies from bond strengths (computed, gas phase, 298.15 K, bond dissociation enthalpies in kJ/mol, from a machine-learned potential, ±1.9 kJ/mol)

C=CC1CC1SC + hydrogen bromide (Br) -> bromomethane (CBr) + C=CC1CC1S: ΔH 19 kJ/mol
  broken: C-S in C=CC1CC1SC 296, Br-H in hydrogen bromide (Br) 365
  formed: C-Br in bromomethane (CBr) 294, S-H in C=CC1CC1S 348